Bond dissociation enthalpies of NC(=O)C(O)CC=O, calculated (gas phase, 298.15 K, from a machine-learned potential, ±0.5 kcal/mol)

| bond | radicals formed | bond dissociation enthalpy (kcal/mol) |
| --- | --- | --- |
| C-N | [NH2] (amino radical) + O=[C]C(O)CC=O | 103.3 |
| C-C | N[C]=O + O=CC[CH]O | 86.0 |
| C-O | NC(=O)[CH]CC=O + [OH] (hydroxyl radical) | 93.7 |
| C-C | NC(=O)[CH]O + [CH2]C=O | 72.0 |
| C-C | [CH2]C(O)C(N)=O + [CH]=O (formyl radical) | 86.9 |
| N-H | [NH]C(=O)C(O)CC=O + [H] (hydrogen atom) | 116.3 |
| C-H | NC(=O)[C](O)CC=O + [H] (hydrogen atom) | 85.4 |
| O-H | NC(=O)C([O])CC=O + [H] (hydrogen atom) | 108.2 |
| C-H | NC(=O)C(O)[CH]C=O + [H] (hydrogen atom) | 90.9 |
| C-H | NC(=O)C(O)C[C]=O + [H] (hydrogen atom) | 90.7 |